Calculated positions (Å) and forces (meV/Å, ±9), one bond to hydrogen stretched or pressed. Atoms in the order of the SMILES, hydrogens last

molecule	bond	relaxed length (Å)	length (Å)	force on H, away from its neighbour (meV/Å)	energy above the relaxed shape (meV)
C=C/C=C(/CC)C(=O)[N+](=O)[O-]	C2–H14	1.079	1.187	-2854	171
COC(=O)CO/C=C/C1CC1	C11–H23	1.078	1.293	-4143	545
COc1ccc(C[C@@H](CN)CF)cc1	N10–H26	1.012	1.315	-5270	1104
CC(C)(C)CCON=O	C1–H12	1.091	1.200	-2618	159
CC(C)CCCCO[N+](=O)[O-]	C4–H19	1.096	1.424	-4226	946
CC(=O)c1ccccc1	C7–H15	1.081	1.405	-4771	1043
C=CO[C@@H](/C=C\N)CCl	C5–H14	1.080	1.188	-2794	167

# C=C/C=C(/CC)C(=O)[N+](=O)[O-]

atom x y z Fx Fy Fz
C1 -3.583 0.302 0.239 41 118 55
C2 -2.298 0.622 0.454 544 2264 1178
C3 -1.236 -0.271 0.041 83 117 56
C4 0.101 -0.113 0.175 -23 23 1
C5 1.072 -1.148 -0.328 21 -11 -4
C6 1.743 -0.723 -1.635 16 -40 2
C7 0.637 1.109 0.793 -3 -43 -11
O8 0.153 2.186 0.950 42 41 4
N9 2.056 0.920 1.343 49 1 35
O10 2.972 1.414 0.713 -30 -16 9
O11 2.136 0.303 2.393 -13 19 -38
H12 -4.383 0.960 0.543 -4 -8 3
H13 -3.855 -0.623 -0.251 14 -23 -16
H14 -2.014 1.647 0.982 -683 -2464 -1269
H15 -1.564 -1.199 -0.417 -26 -16 -2
H16 1.829 -1.356 0.429 -10 4 -14
H17 0.524 -2.077 -0.480 -2 -1 3
H18 2.445 -1.487 -1.968 -14 10 5
H19 0.998 -0.579 -2.417 -5 8 0
H20 2.294 0.207 -1.513 4 19 3

# COC(=O)CO/C=C/C1CC1

atom x y z Fx Fy Fz
C1 2.768 0.579 2.345 -2 -2 -2
O2 1.497 -0.084 2.378 8 -1 2
C3 0.465 0.682 1.988 -2 -63 12
O4 0.564 1.815 1.611 -4 59 -13
C5 -0.830 -0.097 2.142 16 3 6
O6 -1.906 0.513 1.492 -16 6 -44
C7 -1.917 0.418 0.131 -22 12 58
C8 -1.017 -0.175 -0.654 25 -31 -20
C9 -1.160 -0.207 -2.122 -89 -42 -83
C10 0.070 -0.084 -2.985 -68 -60 -100
C11 -0.650 -1.398 -2.890 -1993 -1032 -2994
H12 3.486 -0.146 2.708 -8 4 -7
H13 3.005 0.882 1.328 1 -1 7
H14 2.750 1.459 2.982 3 -2 1
H15 -0.677 -1.124 1.803 0 -3 0
H16 -1.076 -0.120 3.202 2 3 0
H17 -2.793 0.906 -0.269 4 -4 0
H18 -0.128 -0.641 -0.245 -1 -4 2
H19 -2.059 0.257 -2.506 11 16 10
H20 -0.012 0.476 -3.903 9 21 11
H21 1.017 0.010 -2.475 25 -21 -7
H22 -0.182 -2.188 -2.319 -88 -88 -132
H23 -1.330 -1.797 -3.915 2192 1228 3295

# COc1ccc(C[C@@H](CN)CF)cc1

atom x y z Fx Fy Fz
C1 2.941 4.166 -0.083 16 -11 -3
O2 3.048 2.956 0.640 -3 5 -7
C3 1.961 2.138 0.630 9 -34 27
C4 2.087 0.952 1.356 -19 14 -17
C5 1.034 0.056 1.405 25 -26 20
C6 -0.170 0.309 0.740 -9 41 -23
C7 -1.288 -0.695 0.768 -29 -4 -6
C8 -1.089 -1.850 -0.222 -19 10 -4
C9 -2.205 -2.880 -0.080 283 -166 305
N10 -1.900 -4.081 -0.857 3647 -2239 1811
C11 -0.984 -1.358 -1.649 11 24 32
F12 -2.127 -0.621 -1.974 7 -9 2
C13 -0.278 1.495 0.023 28 -38 34
C14 0.772 2.412 -0.038 -15 23 -18
H15 2.147 4.796 0.320 -13 13 2
H16 2.751 3.979 -1.142 7 2 0
H17 3.895 4.668 0.030 -8 -1 0
H18 3.015 0.759 1.876 6 -1 2
H19 1.144 -0.858 1.977 -2 20 -9
H20 -1.378 -1.114 1.772 3 -5 -1
H21 -2.233 -0.200 0.541 4 2 4
H22 -0.135 -2.341 0.004 -2 -30 1
H23 -2.367 -3.080 0.985 -33 37 -29
H24 -3.128 -2.450 -0.470 -60 -46 -97
H25 -2.716 -4.671 -0.936 75 -325 265
H26 -0.977 -4.793 -0.248 -3886 2767 -2256
H27 -0.929 -2.196 -2.338 -1 -19 -25
H28 -0.129 -0.697 -1.780 -11 -9 -2
H29 -1.197 1.710 -0.507 -15 9 -9
H30 0.645 3.322 -0.602 4 -4 1

# CC(C)(C)CCON=O

atom x y z Fx Fy Fz
C1 1.033 -1.606 -0.252 2018 746 -819
C2 0.358 -0.511 0.573 134 51 -50
C3 1.235 -0.190 1.781 9 -8 -2
C4 -1.001 -1.006 1.064 -22 -30 0
C5 0.204 0.777 -0.248 -10 23 17
C6 -0.640 0.654 -1.500 -30 9 30
O7 -0.661 1.905 -2.208 10 11 -18
N8 -1.762 2.668 -1.768 -8 5 4
O9 -1.781 3.721 -2.288 3 -15 1
H10 1.217 -2.484 0.368 96 28 -29
H11 0.414 -1.923 -1.092 83 37 -42
H12 2.088 -1.230 -0.684 -2300 -831 936
H13 0.785 0.592 2.393 -4 -1 9
H14 1.368 -1.076 2.405 -2 11 -3
H15 2.222 0.152 1.465 -13 1 0
H16 -1.645 -1.315 0.241 -3 -3 -5
H17 -1.521 -0.226 1.625 18 -7 -5
H18 -0.874 -1.866 1.722 -1 7 -1
H19 1.194 1.139 -0.538 0 -17 6
H20 -0.242 1.549 0.386 1 -12 -13
H21 -0.226 -0.060 -2.207 8 -10 -6
H22 -1.668 0.372 -1.273 13 7 -9

# CC(C)CCCCO[N+](=O)[O-]

atom x y z Fx Fy Fz
C1 2.196 0.353 1.697 5 19 53
C2 1.722 -0.936 1.039 311 228 -339
C3 2.902 -1.871 0.801 -19 -27 17
C4 0.992 -0.673 -0.277 2024 1529 -1900
C5 -0.274 0.161 -0.148 268 216 -280
C6 -1.008 0.284 -1.476 -48 7 -13
C7 -2.226 1.177 -1.418 18 -7 69
O8 -3.147 0.519 -0.521 -1 8 -6
N9 -4.338 1.225 -0.337 -13 -22 35
O10 -4.469 2.266 -0.932 -4 5 -4
O11 -5.095 0.678 0.416 15 13 -22
H12 1.368 1.008 1.965 4 -6 -2
H13 2.857 0.901 1.022 -17 -26 -13
H14 2.756 0.138 2.608 -14 -5 5
H15 1.020 -1.432 1.717 -79 -11 -49
H16 3.624 -1.406 0.128 -14 19 -6
H17 3.417 -2.102 1.733 -6 -10 26
H18 2.579 -2.809 0.349 5 -1 1
H19 1.890 -0.032 -1.177 -2665 -1935 2648
H20 0.735 -1.634 -0.731 197 126 -221
H21 -0.937 -0.288 0.595 33 -84 27
H22 -0.030 1.163 0.214 -13 -19 10
H23 -0.338 0.708 -2.229 25 -2 18
H24 -1.305 -0.702 -1.837 3 -7 -5
H25 -2.700 1.292 -2.389 -9 0 -39
H26 -1.987 2.163 -1.019 -3 -11 -7

# CC(=O)c1ccccc1

atom x y z Fx Fy Fz
C1 2.548 -0.466 -0.799 18 -12 -26
C2 1.761 0.267 0.257 -3 18 43
O3 2.324 0.913 1.118 -11 -10 -23
C4 0.269 0.179 0.226 11 1 5
C5 -0.458 0.859 1.207 58 -54 -84
C6 -1.842 0.802 1.217 -389 55 99
C7 -2.516 0.064 0.246 -4083 -183 4
C8 -1.801 -0.615 -0.733 -365 -68 -65
C9 -0.411 -0.557 -0.743 21 64 83
H10 3.606 -0.296 -0.626 -15 -6 2
H11 2.336 -1.535 -0.762 7 15 3
H12 2.277 -0.111 -1.793 -1 -1 5
H13 0.087 1.425 1.949 -28 -4 2
H14 -2.399 1.330 1.977 23 -5 -8
H15 -3.920 0.006 0.255 4767 199 -30
H16 -2.322 -1.188 -1.487 13 2 -2
H17 0.136 -1.088 -1.508 -22 -10 -11

# C=CO[C@@H](/C=C\N)CCl

atom x y z Fx Fy Fz
C1 -0.820 1.422 -1.909 -10 5 22
C2 -1.135 1.501 -0.617 -5 12 -8
O3 -0.983 0.550 0.341 28 -12 -11
C4 -0.532 -0.736 -0.087 -30 -49 -62
C5 0.937 -0.774 -0.396 789 -1522 -1948
C6 1.880 -0.110 0.291 75 -56 -89
N7 1.680 0.701 1.393 2 -24 3
C8 -0.839 -1.690 1.049 15 -15 0
Cl9 -2.590 -1.829 1.354 -1 1 0
H10 -0.357 0.558 -2.356 9 -16 -6
H11 -1.029 2.274 -2.535 -4 3 -4
H12 -1.576 2.389 -0.188 4 -1 -2
H13 -1.113 -1.027 -0.965 -4 1 -5
H14 1.290 -1.476 -1.287 -826 1647 2101
H15 2.917 -0.230 0.006 -18 3 9
H16 2.398 1.382 1.562 -4 -6 -9
H17 0.747 1.064 1.493 -19 19 7
H18 -0.475 -2.682 0.800 1 9 0
H19 -0.368 -1.349 1.966 -4 1 6